Effects of one substituent, calculated (gas phase, 298.15 K, ±0.5 kcal/mol):

Deprotonation enthalpy

substituent	molecule	product	deprotonation enthalpy (kcal/mol)
hydroxymethyl	CC(CCO)OC(=O)Cc1cccs1	CC(CCO)OC(=O)[CH-]c1cccs1	343.0
2-hydroxyethyl	CC(CCCO)OC(=O)Cc1cccs1	CC(CCCO)OC(=O)[CH-]c1cccs1	344.2
fluoro	CC(CF)OC(=O)Cc1cccs1	CC(CF)OC(=O)[CH-]c1cccs1	345.7
ethynyl	C#CCC(C)OC(=O)Cc1cccs1	C#CCC(C)OC(=O)[CH-]c1cccs1	346.6
silyl	CC(C[SiH3])OC(=O)Cc1cccs1	CC(C[SiH3])OC(=O)[CH-]c1cccs1	348.6
H	CC(C)OC(=O)Cc1cccs1	CC(C)OC(=O)[CH-]c1cccs1	350.8

substituent	molecule	product	deprotonation enthalpy (kcal/mol)
carboxymethyl	CC(C)c1cc(CC(=O)O)n[nH]1	CC(C)c1cc(CC(=O)O)n[n-]1	333.8
methoxycarbonyl	COC(=O)c1cc(C(C)C)[nH]n1	COC(=O)c1cc(C(C)C)[n-]n1	342.7
chloro	CC(C)c1cc(Cl)n[nH]1	CC(C)c1cc(Cl)n[n-]1	344.3
hydroxymethyl	CC(C)c1cc(CO)n[nH]1	CC(C)c1cc(CO)n[n-]1	346.4
hydroxy	CC(C)c1cc(O)n[nH]1	CC(C)c1cc(O)n[n-]1	351.7
H	CC(C)c1ccn[nH]1	CC(C)c1ccn[n-]1	353.5

Proton affinity

substituent	molecule	product	proton affinity (kcal/mol)
nitro	O=[N+]([O-])c1nc(F)c[nH]1	O=[N+]([O-])c1[nH]cc(F)[nH+]1	198.0
trifluoromethyl	Fc1c[nH]c(C(F)(F)F)n1	Fc1c[nH]c(C(F)(F)F)[nH+]1	203.9
chloro	Fc1c[nH]c(Cl)n1	Fc1c[nH]c(Cl)[nH+]1	209.8
hydroxy	Oc1nc(F)c[nH]1	Oc1[nH]cc(F)[nH+]1	211.0
bromo	Fc1c[nH]c(Br)n1	Fc1c[nH]c(Br)[nH+]1	211.3
acetoxy	CC(=O)Oc1nc(F)c[nH]1	CC(=O)Oc1[nH]cc(F)[nH+]1	217.4
methylthio	CSc1nc(F)c[nH]1	CSc1[nH]cc(F)[nH+]1	218.2
hydroxymethyl	OCc1nc(F)c[nH]1	OCc1[nH]cc(F)[nH+]1	219.7
isopropyl	CC(C)c1nc(F)c[nH]1	CC(C)c1[nH]cc(F)[nH+]1	222.7
aminomethyl	NCc1nc(F)c[nH]1	NCc1[nH]cc(F)[nH+]1	223.2
benzyl	Fc1c[nH]c(Cc2ccccc2)n1	Fc1c[nH]c(Cc2ccccc2)[nH+]1	224.4
dimethylamino	CN(C)c1nc(F)c[nH]1	CN(C)c1[nH]cc(F)[nH+]1	227.0